Electron affinities of radicals (computed, isolated molecules, 298.15 K, ±0.02 eV)

radical	anion	electron affinity (eV)
N#Cc1cccc(C[O])c1	N#Cc1cccc(C[O-])c1	2.593
[NH]C(=O)c1cccc(Br)c1	[NH-]C(=O)c1cccc(Br)c1	3.286
[NH]C(=O)c1cccc(C(=O)O)c1	[NH-]C(=O)c1cccc(C(=O)O)c1	3.281
NC(=O)c1cccc(C([O])=O)c1	NC(=O)c1cccc(C(=O)[O-])c1	3.907
[NH]C(=O)c1cccc(C2CC2)c1	[NH-]C(=O)c1cccc(C2CC2)c1	3.043
[NH]C(=O)c1cccc(Cc2ccccc2)c1	[NH-]C(=O)c1cccc(Cc2ccccc2)c1	3.092